Calculated conformers of COB(O)[C@@]1(S(C)(=O)=O)CCNC[C@H]1[P@](C)CCO (gas phase, atoms numbered as in the SMILES, hydrogens last, from a machine-learned potential, ±0.4 kJ/mol)

| conformer | shape | ΔE (kJ/mol) |
| --- | --- | --- |
| 1 | C1-O2-B3-O4 0°; O2-B3-O4-H23 -176°; O2-B3-C5-S6 137°; B3-C5-S6-C7 -50°; C13-C14-P15-C16 18°; B3 on C5 axial; S6 on C5 equatorial; P15 on C14 equatorial; hydrogen bond O4-H···O9 1.99 Å | 0.00 |
| 2 | C1-O2-B3-O4 0°; O2-B3-O4-H23 -176°; O2-B3-C5-S6 137°; B3-C5-S6-C7 -51°; C13-C14-P15-C16 19°; B3 on C5 axial; S6 on C5 equatorial; P15 on C14 equatorial; hydrogen bond O4-H···O8 1.97 Å | 4.60 |
| 3 | C1-O2-B3-O4 7°; O2-B3-O4-H23 179°; O2-B3-C5-S6 155°; B3-C5-S6-C7 165°; C13-C14-P15-C16 -2°; B3 on C5 axial; S6 on C5 equatorial; P15 on C14 equatorial; hydrogen bond O4-H···O8 1.87 Å | 14.56 |
| 4 | C1-O2-B3-O4 8°; O2-B3-O4-H23 -5°; O2-B3-C5-S6 128°; B3-C5-S6-C7 74°; C13-C14-P15-C16 -42°; B3 on C5 axial; S6 on C5 equatorial; P15 on C14 equatorial; hydrogen bond O19-H···O8 1.96 Å | 20.71 |
| 5 | C1-O2-B3-O4 5°; O2-B3-O4-H23 0°; O2-B3-C5-S6 160°; B3-C5-S6-C7 -44°; C13-C14-P15-C16 -17°; B3 on C5 axial; S6 on C5 equatorial; P15 on C14 equatorial | 38.50 |